**Computed conformers of CC(=O)NCC[C@H]1C[C@H](C#C[C@H]2CC[C@H](F)CN2)N[C@H]1Cl (isolated molecules, atoms numbered as in the SMILES, hydrogens last, machine-learned potential, ±0.4 kJ/mol)**

conformer: shape | ΔE (kJ/mol)
1: C1-C2-N4-C5 -179°; C2-N4-C5-C6 -101°; N4-C5-C6-C7 65°; C5-C6-C7-C8 70° | 0.00
2: C1-C2-N4-C5 -175°; C2-N4-C5-C6 -75°; N4-C5-C6-C7 -56°; C5-C6-C7-C8 -178°; C11 on C12 axial; F16 on C15 axial | 2.19
3: C1-C2-N4-C5 179°; C2-N4-C5-C6 78°; N4-C5-C6-C7 56°; C5-C6-C7-C8 63°; C11 on C12 axial; F16 on C15 axial | 5.12
4: C1-C2-N4-C5 -175°; C2-N4-C5-C6 77°; N4-C5-C6-C7 70°; C5-C6-C7-C8 167°; C11 on C12 axial; F16 on C15 axial | 7.77
5: C1-C2-N4-C5 177°; C2-N4-C5-C6 -85°; N4-C5-C6-C7 -171°; C5-C6-C7-C8 179°; C11 on C12 axial; F16 on C15 axial | 9.60